# Computed geometry and vibrations (isolated molecules, Å, at the energy minimum)

## O=S(=O)(C[C@H]1CCCCN1)c1[nH]cc2c1NCCC2, C13H21N3O2S

40
C13H21N3O2S
O 0.5109 1.9470 -2.3688
S -0.2591 1.8870 -1.1591
O -0.8852 3.0768 -0.6443
C -1.5624 0.7020 -1.4488
C -1.1539 -0.7669 -1.4454
C -2.3515 -1.6116 -1.8908
C -1.9884 -3.0887 -1.9757
C -0.7800 -3.2756 -2.8835
C 0.3751 -2.4158 -2.3871
N 0.0525 -0.9979 -2.2400
C 0.6889 1.2480 0.1105
N 1.6109 0.2398 -0.0908
C 2.2265 -0.0312 1.0848
C 1.7400 0.8194 2.0604
C 0.7510 1.6285 1.4446
N 0.0128 2.5719 2.1298
C 0.6255 3.0248 3.3705
C 1.0375 1.8175 4.2056
C 2.1217 0.9978 3.4989
H -2.3153 0.8792 -0.6823
H -1.9724 0.9958 -2.4183
H -0.8993 -1.0483 -0.4164
H -2.6768 -1.2607 -2.8755
H -3.1830 -1.4552 -1.2007
H -2.8395 -3.6664 -2.3364
H -1.7497 -3.4625 -0.9755
H -1.0382 -2.9804 -3.9045
H -0.4743 -4.3225 -2.9151
H 1.2367 -2.4953 -3.0494
H 0.6884 -2.7815 -1.4030
H -0.0241 -0.5436 -3.1424
H 1.6065 -0.2982 -0.9484
H 2.9740 -0.8030 1.1533
H -0.3811 3.2848 1.5351
H -0.1052 3.6251 3.9093
H 1.5070 3.6522 3.1826
H 1.3935 2.1517 5.1798
H 0.1534 1.1979 4.3664
H 3.0773 1.5228 3.5744
H 2.2494 0.0353 3.9960

Vibrational wavenumbers, cm⁻¹: 20, 57, 58, 85, 116, 131, 133, 160, 186, 241, 251, 273, 277, 311, 313, 336, 355, 364, 438, 447, 456, 464, 488, 536, 552, 554, 568, 602, 622, 659, 704, 721, 744, 768, 804, 808, 815, 844, 872, 883, 888, 890, 948, 955, 958, 981, 1008, 1035, 1062, 1078, 1102, 1108, 1116, 1122, 1140, 1148, 1155, 1176, 1205, 1211, 1214, 1238, 1238, 1257, 1289, 1297, 1300, 1322, 1324, 1348, 1356, 1371, 1372, 1377, 1383, 1385, 1391, 1393, 1408, 1431, 1449, 1478, 1480, 1486, 1490, 1492, 1494, 1499, 1503, 1507, 1515, 1575, 1643, 2971, 3000, 3006, 3016, 3022, 3025, 3027, 3045, 3048, 3073, 3073, 3080, 3085, 3089, 3097, 3101, 3123, 3252, 3514, 3526, 3585
Zero-point energy: 905.4 kJ/mol
Entropy at 298.15 K (vibrations below 60 cm^-1 counted as 60): 552.2 J/(mol K)
Rotational constants (GHz): 0.613, 0.221, 0.194

## O=S(=O)(C[C@H]1CCN[C@H]1N/C=C\n1ncnn1)Nc1ccccc1, C14H19N7O2S

43
C14H19N7O2S
O -1.6820 0.9692 -2.6610
S -0.7486 -0.1085 -2.7134
O -0.8604 -1.1293 -3.7060
C -0.6987 -0.8434 -1.0974
C -2.0922 -1.1076 -0.5438
C -2.8164 -2.2702 -1.2225
C -2.2150 -3.5113 -0.5484
N -1.6464 -3.0224 0.7202
C -1.9988 -1.6286 0.9026
N -1.0077 -1.0044 1.7492
C -1.1828 0.2794 2.1663
C -0.2500 1.1481 2.5997
N 1.1251 0.8582 2.6462
N 2.0045 1.6954 3.1783
C 3.1369 1.0220 3.0142
N 2.9623 -0.1651 2.4125
N 1.6701 -0.2596 2.1833
N 0.7588 0.5279 -2.9180
C 1.3196 1.3878 -1.9319
C 0.6616 2.5573 -1.5571
C 1.2169 3.3637 -0.5706
C 2.4301 3.0297 0.0226
C 3.0916 1.8732 -0.3736
C 2.5326 1.0455 -1.3393
H -0.0996 -1.7511 -1.1768
H -0.1698 -0.1256 -0.4672
H -2.6633 -0.1812 -0.5876
H -2.6969 -2.2774 -2.3033
H -3.8813 -2.2007 -0.9999
H -1.4245 -3.9486 -1.1591
H -2.9701 -4.2805 -0.3877
H -1.8974 -3.5890 1.5153
H -2.9769 -1.4733 1.3801
H -0.0560 -1.3183 1.6183
H -2.2070 0.6294 2.1723
H -0.4929 2.1263 2.9698
H 4.0918 1.3948 3.3352
H 1.3889 -0.1818 -3.2654
H -0.2730 2.8170 -2.0294
H 0.7010 4.2658 -0.2738
H 2.8529 3.6632 0.7888
H 4.0310 1.5961 0.0824
H 3.0317 0.1281 -1.6242

Vibrational wavenumbers, cm⁻¹: 14, 27, 33, 39, 65, 71, 73, 88, 113, 119, 128, 141, 192, 216, 232, 243, 276, 296, 306, 344, 369, 413, 416, 429, 493, 506, 519, 548, 550, 571, 609, 626, 639, 645, 680, 694, 707, 707, 713, 730, 766, 784, 819, 827, 841, 847, 865, 870, 890, 908, 927, 931, 940, 951, 971, 985, 1005, 1019, 1019, 1040, 1050, 1055, 1070, 1104, 1105, 1120, 1161, 1168, 1175, 1183, 1193, 1200, 1209, 1211, 1237, 1248, 1253, 1257, 1274, 1300, 1301, 1316, 1320, 1329, 1343, 1347, 1361, 1383, 1388, 1391, 1403, 1434, 1437, 1453, 1456, 1477, 1503, 1507, 1517, 1532, 1544, 1641, 1651, 1723, 2956, 3043, 3053, 3060, 3082, 3094, 3119, 3132, 3174, 3186, 3189, 3199, 3212, 3226, 3282, 3292, 3552, 3572, 3583
Zero-point energy: 909.9 kJ/mol
Entropy at 298.15 K (vibrations below 60 cm^-1 counted as 60): 638.7 J/(mol K)
Rotational constants (GHz): 0.305, 0.207, 0.145

## O=S(=O)(C[C@H]1CCN[C@@H]1N/C=C\n1ncnn1)Nc1ccccc1, C14H19N7O2S

43
C14H19N7O2S
O 0.8375 1.5343 3.7505
S -0.0556 0.5832 3.1706
O -0.8568 -0.2706 3.9821
C 0.8434 -0.4673 2.0568
C 1.7632 0.2788 1.1097
C 3.0553 0.8468 1.7305
C 4.1818 0.2957 0.8431
N 3.5008 -0.0167 -0.4123
C 2.2594 -0.6507 -0.0176
N 1.3633 -0.8080 -1.1355
C 1.0653 0.2424 -1.9489
C 0.0577 0.3268 -2.8368
N -0.9075 -0.6792 -3.0133
N -1.9113 -0.5534 -3.8700
C -2.5528 -1.7028 -3.6905
N -1.9750 -2.4909 -2.7708
N -0.9232 -1.8254 -2.3451
N -1.0451 1.4758 2.2075
C -1.9142 0.9053 1.2412
C -1.9779 1.4880 -0.0228
C -2.8438 0.9778 -0.9821
C -3.6286 -0.1325 -0.6941
C -3.5530 -0.7160 0.5657
C -2.7120 -0.1975 1.5435
H 1.3910 -1.1566 2.7018
H 0.0810 -1.0350 1.5170
H 1.1998 1.0771 0.6206
H 3.1734 0.5471 2.7690
H 3.0398 1.9333 1.7139
H 4.9803 1.0147 0.6769
H 4.6179 -0.5987 1.3045
H 4.0460 -0.6199 -1.0145
H 2.4100 -1.6600 0.3930
H 0.7105 -1.5772 -1.1309
H 1.7545 1.0728 -1.8897
H -0.0785 1.1704 -3.4873
H -3.4407 -1.9690 -4.2327
H -0.5917 2.3325 1.9264
H -1.3500 2.3395 -0.2542
H -2.8883 1.4359 -1.9601
H -4.2901 -0.5403 -1.4443
H -4.1621 -1.5775 0.7990
H -2.6737 -0.6331 2.5301

Vibrational wavenumbers, cm⁻¹: 17, 30, 31, 49, 68, 83, 88, 92, 113, 124, 140, 156, 210, 223, 241, 248, 267, 301, 309, 323, 368, 377, 414, 453, 507, 515, 518, 530, 568, 581, 595, 609, 623, 627, 633, 692, 705, 707, 716, 728, 764, 778, 808, 839, 845, 846, 852, 886, 891, 916, 929, 948, 970, 984, 988, 1000, 1006, 1018, 1019, 1040, 1052, 1070, 1077, 1094, 1105, 1137, 1156, 1165, 1170, 1174, 1182, 1196, 1204, 1213, 1227, 1247, 1265, 1269, 1280, 1296, 1304, 1308, 1319, 1326, 1331, 1348, 1374, 1381, 1392, 1400, 1422, 1428, 1438, 1450, 1450, 1478, 1502, 1509, 1531, 1533, 1536, 1641, 1651, 1724, 2956, 2982, 3040, 3047, 3088, 3103, 3106, 3136, 3168, 3190, 3198, 3208, 3211, 3224, 3280, 3293, 3536, 3566, 3589
Zero-point energy: 910.2 kJ/mol
Entropy at 298.15 K (vibrations below 60 cm^-1 counted as 60): 633.5 J/(mol K)
Rotational constants (GHz): 0.316, 0.194, 0.136

## O=S(=O)(C[C@H]1Cc2nncnc2S[C@H]1O)Nc1ccncc1, C12H13N5O3S2

35
C12H13N5O3S2
O 3.3257 0.2946 0.6373
S 2.2944 -0.1868 1.5003
O 2.5022 -0.3308 2.9002
C 0.8341 0.7984 1.2941
C 0.4426 1.0508 -0.1607
C -1.0394 1.4101 -0.2214
C -1.5327 1.6938 -1.6086
N -2.8351 1.5328 -1.8044
N -3.3631 1.7672 -3.0058
C -2.5366 2.1416 -3.9729
N -1.2166 2.3185 -3.8761
C -0.7061 2.1009 -2.6754
S 1.0287 2.3010 -2.5619
C 1.2842 2.1683 -0.7694
O 0.9542 3.3511 -0.0789
N 1.8969 -1.6544 0.8687
C 0.7930 -2.4280 1.2643
C 0.1590 -3.2324 0.3200
C -0.9241 -4.0009 0.7198
N -1.4143 -4.0137 1.9617
C -0.7910 -3.2383 2.8508
C 0.3096 -2.4376 2.5700
H 0.0478 0.2628 1.8283
H 1.0311 1.7303 1.8244
H 0.6165 0.1458 -0.7481
H -1.6426 0.5979 0.1833
H -1.2171 2.2894 0.4006
H -2.9877 2.3173 -4.9387
H 2.3454 1.9342 -0.6781
H 1.4845 4.0704 -0.4294
H 2.1882 -1.7440 -0.0928
H 0.5001 -3.2608 -0.7065
H -1.4289 -4.6325 0.0006
H -1.1865 -3.2593 3.8579
H 0.7837 -1.8578 3.3467

Vibrational wavenumbers, cm⁻¹: 13, 17, 33, 45, 68, 90, 113, 145, 155, 205, 220, 247, 262, 280, 290, 298, 316, 330, 350, 387, 392, 408, 440, 453, 492, 503, 533, 537, 543, 561, 618, 640, 664, 673, 696, 745, 763, 783, 799, 829, 854, 872, 875, 890, 904, 932, 968, 974, 978, 1007, 1009, 1054, 1073, 1077, 1090, 1115, 1117, 1146, 1164, 1177, 1194, 1203, 1238, 1247, 1248, 1262, 1290, 1295, 1320, 1327, 1342, 1366, 1381, 1393, 1400, 1423, 1434, 1438, 1453, 1472, 1478, 1534, 1540, 1565, 1626, 1642, 3048, 3056, 3063, 3082, 3106, 3124, 3174, 3180, 3190, 3211, 3227, 3596, 3838
Zero-point energy: 683.2 kJ/mol
Entropy at 298.15 K (vibrations below 60 cm^-1 counted as 60): 593.3 J/(mol K)
Rotational constants (GHz): 0.363, 0.166, 0.128

## O=S(=O)(C[C@H]1Cc2nncnc2S[C@@H]1O)Nc1ccncc1, C12H13N5O3S2

35
C12H13N5O3S2
O 1.7756 -0.5680 3.0364
S 0.7899 0.2719 2.4457
O 0.1556 1.3166 3.1799
C -0.4551 -0.8168 1.7799
C -1.8234 -0.1775 1.5652
C -1.8452 1.0718 0.6905
C -1.3747 0.8262 -0.7060
N -0.7360 1.8185 -1.3112
N -0.3478 1.6849 -2.5808
C -0.6026 0.5302 -3.1800
N -1.1915 -0.5408 -2.6391
C -1.5866 -0.3907 -1.3871
S -2.2988 -1.8160 -0.6597
C -2.7880 -1.2139 0.9937
O -4.0643 -0.6290 1.0013
N 1.4609 1.0124 1.1458
C 2.1588 0.3845 0.1023
C 2.3929 1.1117 -1.0635
C 3.0687 0.4985 -2.1057
N 3.5174 -0.7600 -2.0745
C 3.2930 -1.4340 -0.9458
C 2.6321 -0.9243 0.1660
H -0.0327 -1.2373 0.8646
H -0.5237 -1.6241 2.5098
H -2.2228 0.1027 2.5408
H -1.2586 1.8732 1.1324
H -2.8776 1.4230 0.6505
H -0.2825 0.4493 -4.2089
H -2.7676 -2.1250 1.5989
H -4.6838 -1.2269 0.5759
H 1.0443 1.9070 0.9321
H 2.0367 2.1268 -1.1675
H 3.2506 1.0495 -3.0193
H 3.6653 -2.4499 -0.9172
H 2.5214 -1.5247 1.0548

Vibrational wavenumbers, cm⁻¹: 25, 32, 42, 72, 80, 111, 133, 145, 157, 186, 219, 246, 269, 288, 307, 315, 330, 338, 364, 386, 392, 412, 432, 447, 464, 519, 534, 541, 543, 570, 602, 628, 664, 673, 692, 745, 746, 778, 801, 836, 849, 857, 871, 875, 936, 941, 956, 971, 977, 1004, 1010, 1051, 1059, 1085, 1093, 1120, 1124, 1148, 1166, 1177, 1191, 1200, 1236, 1250, 1253, 1265, 1273, 1296, 1321, 1333, 1346, 1360, 1369, 1402, 1409, 1413, 1434, 1441, 1463, 1475, 1494, 1534, 1542, 1565, 1625, 1643, 3030, 3052, 3066, 3079, 3111, 3132, 3176, 3178, 3202, 3211, 3232, 3584, 3830
Zero-point energy: 683.9 kJ/mol
Entropy at 298.15 K (vibrations below 60 cm^-1 counted as 60): 583.5 J/(mol K)
Rotational constants (GHz): 0.324, 0.264, 0.187

## O=S(=O)(C[C@H]1OCSC[C@H]1NO)[C@@H]1CCSc2ccccc21, C14H19NO4S3

41
C14H19NO4S3
O -2.8338 -0.5655 -0.8663
S -1.4677 -1.0113 -0.9121
O -1.1898 -2.4209 -0.8495
C -0.6046 -0.1791 0.4277
C -0.3497 -1.1356 1.5787
O 0.8721 -1.8006 1.2816
C 1.1124 -2.8785 2.1526
S 1.4949 -2.3310 3.8314
C -0.0411 -1.4038 4.0637
C -0.2788 -0.4117 2.9224
N 0.7242 0.6381 2.8264
O 0.7530 1.3105 4.0990
C -0.7615 -0.3720 -2.4533
C 0.4537 -1.1635 -2.9164
C 1.6575 -0.9946 -2.0102
S 2.2052 0.7280 -1.8841
C 0.7276 1.6539 -2.1212
C 0.8799 3.0452 -2.0590
C -0.2083 3.8835 -2.2236
C -1.4742 3.3489 -2.4570
C -1.6277 1.9746 -2.5258
C -0.5391 1.1112 -2.3616
H 0.3422 0.2230 0.0726
H -1.2447 0.6502 0.7188
H -1.1511 -1.8821 1.6407
H 0.2449 -3.5444 2.1704
H 1.9806 -3.4142 1.7801
H -0.8806 -2.0969 4.1405
H 0.0556 -0.8671 5.0043
H -1.2434 0.0746 3.0873
H 1.6322 0.1810 2.7798
H 0.6324 2.2284 3.8480
H -1.5966 -0.5640 -3.1312
H 0.6982 -0.8278 -3.9257
H 0.1917 -2.2197 -2.9585
H 2.5134 -1.5277 -2.4200
H 1.4596 -1.3922 -1.0161
H 1.8632 3.4588 -1.8775
H -0.0693 4.9541 -2.1722
H -2.3280 3.9974 -2.5874
H -2.6048 1.5429 -2.6973

Vibrational wavenumbers, cm⁻¹: 24, 26, 34, 61, 76, 86, 98, 122, 142, 175, 190, 198, 202, 256, 259, 292, 301, 307, 313, 335, 346, 352, 375, 395, 418, 450, 454, 475, 502, 529, 560, 575, 600, 643, 674, 679, 707, 719, 738, 742, 762, 771, 808, 818, 829, 855, 878, 879, 920, 946, 958, 968, 972, 998, 1003, 1020, 1056, 1065, 1070, 1090, 1095, 1105, 1115, 1146, 1147, 1156, 1165, 1179, 1201, 1209, 1224, 1229, 1269, 1273, 1278, 1280, 1291, 1323, 1325, 1343, 1344, 1348, 1353, 1357, 1374, 1387, 1394, 1413, 1443, 1466, 1473, 1476, 1483, 1505, 1514, 1516, 1613, 1641, 3006, 3023, 3048, 3050, 3057, 3061, 3072, 3090, 3112, 3127, 3133, 3140, 3153, 3177, 3184, 3196, 3211, 3457, 3838
Zero-point energy: 859.4 kJ/mol
Entropy at 298.15 K (vibrations below 60 cm^-1 counted as 60): 621.9 J/(mol K)
Rotational constants (GHz): 0.357, 0.158, 0.147